# Electron affinities of radicals (calculated, gas phase, 298.15 K, machine-learned potential, ±0.02 eV)

radical,anion,electron affinity (eV)
[CH2]C(=O)OCSCSC,[CH2-]C(=O)OCSCSC,2.320